Enthalpies of homolysis of OC1COC(S)C1, calculated (gas phase, 298.15 K, ±0.019 eV)

bond: radicals formed, enthalpy of homolysis (eV)
C-S: OC1C[CH]OC1 + [SH], 3.091
S-H: OC1COC([S])C1 + [H], 3.819
C-H: OC1CO[C](S)C1 + [H], 4.011
C-H: OC1[CH]OC(S)C1 + [H], 4.079
C-O: [OH] + SC1C[CH]CO1, 4.095
C-H: O[C]1COC(S)C1 + [H], 4.207
C-H: OC1[CH]C(S)OC1 + [H], 4.286
O-H: [O]C1COC(S)C1 + [H], 4.628